A relaxed molecule: computed positions (Å); atoms in the order of the SMILES, hydrogens last

**C=C/C=C(/C#N)C(=O)CC=C**

Positions:
C1 0.973 1.086 -3.669
C2 0.948 0.455 -2.486
C3 -0.294 0.341 -1.755
C4 -0.505 -0.251 -0.553
C5 -1.839 -0.221 -0.028
N6 -2.915 -0.218 0.402
C7 0.547 -0.933 0.272
O8 1.656 -1.146 -0.169
C9 0.181 -1.294 1.698
C10 0.303 -0.066 2.559
C11 -0.730 0.544 3.139
H12 0.074 1.511 -4.096
H13 1.889 1.185 -4.232
H14 1.839 0.023 -2.061
H15 -1.159 0.794 -2.229
H16 -0.833 -1.686 1.750
H17 0.887 -2.059 2.018
H18 1.304 0.332 2.677
H19 -0.585 1.429 3.741
H20 -1.740 0.177 3.020